## Conformers (calculated, isolated molecules, atoms numbered as in the SMILES, hydrogens last, from a machine-learned potential, ±0.4 kJ/mol)

### N#C[C@@H]1CNCNC[C@@H]2CC[C@@H](S(=O)(=O)c3ccccn3)C[C@H]21

| conformer | shape | relative energy (kJ/mol) |
| --- | --- | --- |
| 1 | C11-C12-S13-O14 -168°; C12-S13-C16-C17 116°; C8 on C9 equatorial; S13 on C12 equatorial; C3 on C23 equatorial | 0.0 |
| 2 | C11-C12-S13-O14 68°; C12-S13-C16-C17 -130°; C8 on C9 equatorial; S13 on C12 equatorial; C3 on C23 equatorial | 3.4 |
| 3 | C11-C12-S13-O14 45°; C12-S13-C16-C17 -113°; C8 on C9 equatorial; S13 on C12 equatorial; C3 on C23 equatorial | 7.1 |
| 4 | C11-C12-S13-O14 -178°; C12-S13-C16-C17 133°; C8 on C9 equatorial; S13 on C12 equatorial; C3 on C23 equatorial | 9.2 |
| 5 | C11-C12-S13-O14 -169°; C12-S13-C16-C17 126° | 9.3 |

### N#C[C@@H]1CNCO1

| conformer | shape | relative energy (kJ/mol) |
| --- | --- | --- |
| 1 | differs in other angles | 0.0 |
| 2 | differs in other angles | 1.5 |
| 3 | differs in other angles | 18.4 |